Calculated reaction enthalpies from bond strengths (isolated molecules, 298.15 K, bond dissociation enthalpies in kJ/mol, from a machine-learned potential, ±2 kJ/mol)

C=CC(C)(C)CS(C)(=O)=O + N (ammonia) → CC(C)(N)CS(C)(=O)=O + C=C (ethylene)
Broken: C-C in C=CC(C)(C)CS(C)(=O)=O 391.8, N-H in N (ammonia) 448.6
Formed: C-N in CC(C)(N)CS(C)(=O)=O 352.5, C-H in C=C (ethylene) 462.1
ΔH = 840.4 - 814.6 = 25.8 kJ/mol